Tautomers (calculated, gas phase, 298.15 K, ±1.9 kJ/mol)

tautomer A,tautomer B,ΔH (A to B) (kJ/mol),ΔG (A to B) (kJ/mol)
CC(=O)CS(=O)(=O)NCS,C=C(O)CS(=O)(=O)NCS,46,48
CC(=O)CS(=O)(=O)NCS,CC(O)=CS(=O)(=O)NCS,16,19